Enthalpies of isomers (calculated, isolated molecules, 298.15 K)

C12H11NO3 (±0.7 kcal/mol)

isomer	enthalpy above the lowest of these (kcal/mol)
CC(=O)C[C@H](C(=O)O)c1ccc(C#N)cc1	0.0
C#CC[C@H](C=O)Cc1ccc([N+](=O)[O-])cc1	117.3
O=C(O)[C@H](Cc1ccncc1)c1ccco1	16.5
O=C(O)[C@H](Cc1ccco1)c1ccncc1	15.7
N#Cc1ccc([C@H](C[C@@H]2CO2)C(=O)O)cc1	30.2

C7H14N2O3S (±0.6 kcal/mol)

isomer	enthalpy above the lowest of these (kcal/mol)
CS(=O)(=O)[C@H]1N[C@@H]2CCOC[C@@H]2N1	44.1
NC(=O)[C@@H]1CC[C@@H](S(N)(=O)=O)CC1	0.0
CO[C@]1([N+](=O)[O-])SCCC[C@H]1CN	93.0
NS(=O)(=O)C(=O)[C@H]1CCCCNC1	38.8

C8H13NO4 (±0.6 kcal/mol)

isomer	enthalpy above the lowest of these (kcal/mol)
C=C[C@H](CO)OC(=O)CNC(C)=O	0.0
CC(C)(C)/C=C/C(=O)OC[N+](=O)[O-]	63.2
C=C[C@H](OC(=O)CC(=O)O)N(C)C	4.1

C5H8N2O3 (±0.2 kcal/mol)

isomer	enthalpy above the lowest of these (kcal/mol)
CC(=O)NCC(=O)/N=C/O	2.7
CC(=O)NCC(=O)/N=C\O	0.0

C10H10N2O3 (±0.2 kcal/mol)

isomer	enthalpy above the lowest of these (kcal/mol)
NC(=O)c1cccc(/C=C\C[N+](=O)[O-])c1	0.0
NC(=O)c1cccc(/C=C/C[N+](=O)[O-])c1	0.9

C5H12N2 (±0.3 kcal/mol)

isomer	enthalpy above the lowest of these (kcal/mol)
CC1(CNN)CC1	39.9
CNCNC1CC1	31.7
CNC1(N)CCC1	18.3
CN[C@@H]1C[C@H](N)C1	22.3
CN[C@H]1CCCN1	8.4
CN(C)C1(N)CC1	26.1
CC[C@H]1CNCN1	7.5
N[C@H]1CCCNC1	0.0